# Reaction energies, calculated (gas phase, 298.15 K, from a machine-learned potential, ±3 kJ/mol)

reaction: type | ΔH (kJ/mol)
- CCC(=O)OCSC + ClCl -> CSCOC(=O)CCCl + Cl: chlorination of a saturated carbon | -114.6
- CCC(=O)OCSC + O -> CCC(=O)O + CSCO: hydrolysis of the C(=O)-O bond | 7.4
- CCC(=O)OCSC + ClCl -> CSCOC(=O)C(C)Cl + Cl: chlorination of a saturated carbon | -112.3
- CCC(=O)OCSC + OO -> CCC(=O)OCS(C)=O + O: oxidation of the sulfur atom with hydrogen peroxide | -205.2